# Computed geometry (gas phase, Å, at the energy minimum)

45
C15H26N2O2
C -1.457 -2.796 2.066
H -3.094 -3.546 0.803
H -1.904 -2.081 2.752
C -2.200 1.925 -0.957
H -1.405 -3.764 2.566
H 2.562 2.613 -1.799
C -1.124 -3.582 -0.141
H 2.049 2.561 0.590
H -0.430 3.099 0.839
H 3.341 1.398 -2.779
C 2.726 1.537 -1.888
H 4.253 1.784 -0.382
H -1.315 0.067 -1.608
H 4.087 0.132 -0.983
C 1.779 1.533 0.856
C -1.131 1.140 -1.711
C 0.272 1.482 -1.204
C -0.051 -2.361 1.627
H 1.459 -0.220 -1.881
C 3.530 1.023 -0.696
C 0.072 -0.838 1.710
H 1.061 0.960 -3.111
H -1.313 -3.456 -1.206
H 0.386 2.569 -1.301
N 0.106 -2.874 0.253
H 0.269 -0.874 -0.245
C -0.664 2.047 1.034
H -2.790 2.379 1.071
H 0.922 -3.460 0.173
H -2.458 -1.962 0.341
H 1.743 1.452 1.941
H -1.065 -4.655 0.071
H -3.194 1.631 -1.297
H -1.185 1.366 -2.778
C -2.191 -2.943 0.736
H -2.086 2.988 -1.194
O 2.751 0.609 0.408
C 1.370 0.854 -2.069
H -2.324 0.708 0.817
C -2.076 1.739 0.552
O 0.067 -0.283 2.802
C 0.386 1.198 0.305
H 0.713 -2.752 2.298
N 0.132 -0.223 0.516
H -0.581 1.877 2.105
SMILES: O=C(N[C@]12CCCC[C@@H]1CCCOC2)[C@H]1CCCN1

33
C10H16N6O
H -1.764 1.023 -2.826
C 0.450 0.698 1.936
H 0.315 -1.684 0.730
C 0.097 -1.390 -0.296
H 1.290 -3.136 -0.784
H 3.074 -1.821 -1.258
H -2.936 -1.008 -1.956
N -1.207 3.435 3.358
C -1.395 -1.565 -0.560
C -1.855 -0.910 -1.859
C 0.598 0.056 -0.462
O 1.062 -0.205 2.453
N -0.119 1.719 2.782
H 0.375 1.739 -1.771
H -1.641 -2.629 -0.558
H 0.558 -2.372 -2.189
C 1.032 -2.173 -1.226
N 0.200 0.927 0.643
H -1.413 -1.422 -2.718
H 2.512 -0.310 0.451
H 0.509 1.138 4.737
N -0.868 2.746 2.327
C 2.110 -0.146 -0.552
H -1.961 1.093 -1.087
H -0.344 1.750 0.439
N 2.219 -1.316 -1.427
C -1.448 0.557 -1.892
C 0.064 0.692 -1.746
C -0.031 1.829 4.119
H 0.559 0.196 -2.583
N -0.698 2.889 4.501
H -1.949 -1.119 0.271
H 2.604 0.719 -0.998
SMILES: O=C(N[C@]12CCCC[C@H]1CNC2)n1cnnn1

39
C14H20N4O
O -1.484 2.121 0.493
H 2.755 -0.538 0.992
H 0.288 -2.299 0.781
H 0.789 -2.485 3.160
H 0.944 2.530 0.133
C 0.702 0.684 2.179
N -4.662 -0.545 -2.247
N -2.454 -0.739 -1.374
C 1.243 -1.993 1.239
C -1.414 1.013 -0.019
H 2.776 -1.933 -1.041
C 2.748 0.147 -1.636
H 0.017 1.519 2.319
C 0.173 -0.564 2.865
H 1.665 0.949 2.619
H -0.505 -0.689 -0.472
C -4.766 0.655 -1.669
H -3.809 2.185 -0.456
H 3.728 0.322 -1.182
H 2.517 1.854 0.550
C -2.581 0.464 -0.807
N -0.368 0.175 0.031
H 2.920 -0.049 -2.695
C 1.811 -0.789 0.499
C 1.585 1.657 0.013
C -3.505 -1.178 -2.065
H -5.703 1.176 -1.812
N 1.104 -1.670 2.653
H 1.931 -2.833 1.138
C 1.888 1.395 -1.458
C 0.917 0.450 0.681
H 0.083 -0.389 3.936
H -0.832 -0.790 2.480
H -3.407 -2.151 -2.527
H 0.949 1.270 -2.004
C 2.110 -1.069 -0.971
H 2.388 2.262 -1.891
H 1.196 -1.343 -1.508
C -3.739 1.216 -0.926
SMILES: O=C(N[C@]12CCCC[C@@H]1CNCC2)c1ccncn1

38
C13H21NOS2
H 0.652 -1.346 -3.394
C -0.194 0.712 1.195
C 0.003 -0.058 -1.790
C 0.538 -0.890 -0.607
C -0.847 0.778 2.553
H -1.748 -3.785 -1.259
H -2.045 0.087 -1.097
H 2.831 -0.239 -3.787
H 2.183 0.349 -0.118
H -1.084 -0.214 2.940
C 2.835 -0.913 -1.736
H 0.172 0.979 -1.489
S 0.284 -2.686 -0.827
H -1.614 3.218 4.323
C -1.503 -2.737 -1.098
H 2.778 -1.965 -2.026
H -0.363 -1.306 1.249
C 2.051 -0.684 -0.449
C -1.528 2.167 4.058
H -3.057 1.283 2.625
C 2.286 -0.048 -2.863
C -1.503 -0.189 -2.001
H -1.976 2.529 1.949
H 2.434 1.007 -2.613
N -0.144 -0.533 0.643
H -2.030 -2.389 -0.210
C -2.066 1.728 2.680
H 2.408 -1.336 0.351
H 3.886 -0.687 -1.556
H -1.812 0.492 -2.794
O 0.218 1.718 0.639
C 0.800 -0.316 -3.066
S -2.066 -1.822 -2.536
H 0.475 1.134 4.356
H 0.434 2.424 3.126
H 0.402 0.329 -3.853
C -0.143 1.646 3.622
H -1.948 1.561 4.859
SMILES: O=C(N[C@]12CCCC[C@H]1CSCS2)C1CCC1

43
C17H20N4O2
C 0.662 -2.435 2.003
H 3.369 -1.210 0.547
H -4.287 0.657 0.490
H 0.340 2.123 1.888
H 0.252 1.344 4.203
H 2.223 -1.167 2.740
H -3.391 2.082 -5.838
H 2.270 1.663 0.414
C -0.016 0.564 -0.831
C -1.169 1.315 -3.605
C -3.358 1.309 -2.549
H 1.884 0.662 4.077
C 1.830 -2.498 -0.228
H -4.952 1.802 -3.913
C -3.639 0.798 -0.364
C -1.961 1.135 -2.433
H -0.331 -2.335 1.558
N -2.318 0.596 -0.134
C -3.023 1.812 -4.858
C -1.490 0.770 -1.143
H 2.577 -0.568 -0.888
C 1.569 -3.243 1.078
C 1.499 -0.279 0.948
C 2.405 -1.111 0.039
H 2.522 -3.427 1.582
H -0.631 -0.162 0.923
C 0.964 0.887 3.521
H -0.100 1.186 -3.542
N -1.676 1.638 -4.772
C 2.133 1.067 1.316
H 1.123 -4.218 0.881
N 0.187 -0.062 0.338
H 3.124 0.865 1.733
H 0.897 -2.403 -0.788
H 1.789 2.690 2.706
C 1.276 1.797 2.345
C -3.887 1.662 -3.808
C 1.246 -1.059 2.246
H 2.519 -3.065 -0.854
H 0.534 -2.933 2.964
N -4.202 1.144 -1.493
O 0.860 0.944 -1.597
O 0.374 -0.337 3.098
SMILES: O=C(N[C@]12CCCC[C@@H]1OCCC2)c1ncnc2ccncc12